Isomers (computed, isolated molecules, 298.15 K, ±0.3 kcal/mol):

C12H12F3NO:

isomer,enthalpy above the lowest of these (kcal/mol)
CC(=O)Nc1cccc(/C=C/CC(F)(F)F)c1,0.0
CC(=O)Nc1cccc(/C=C\CC(F)(F)F)c1,1.2

C3H2F3N3:

isomer,enthalpy above the lowest of these (kcal/mol)
Fc1ncnn1C(F)F,14.4
Fc1n[nH]c(C(F)F)n1,10.3
FC(F)(F)c1nnc[nH]1,6.1
FC(F)(F)c1cn[nH]n1,11.8
FC(F)(F)c1ncn[nH]1,0.2
[N-]=[N+]=N/C=C/C(F)(F)F,41.7
FC(F)(F)n1cnnc1,9.6
FC(F)(F)c1c[nH]nn1,14.8
FC(F)(F)n1cncn1,3.3
FC(F)(F)n1ccnn1,21.1
FC(F)(F)c1nc[nH]n1,0.0
FC(F)(F)c1cnn[nH]1,17.0